Calculated deprotonation enthalpies (isolated molecules, 298.15 K, from a machine-learned potential, ±0.5 kcal/mol)

**C=CCOC(=O)C(O)SC**

ion formed: atom | deprotonation enthalpy (kcal/mol)
C=CCOC(=O)[C-](O)SC: C | 360.7

**CC(=O)C(O)C(=O)OCC(=O)O**

CC(=O)C(O)C(=O)OCC(=O)[O-]: O | 327.4
CC(=O)[C-](O)C(=O)OCC(=O)O: C | 327.8
CC(=O)C([O-])C(=O)OCC(=O)O: O | 347.7
[CH2-]C(=O)C(O)C(=O)OCC(=O)O: C | 350.8
CC(=O)C(O)C(=O)O[CH-]C(=O)O: C | 354.4

**CC(=O)C(O)C(=O)OCC(N)=O**

CC(=O)[C-](O)C(=O)OCC(N)=O: C | 332.0
[CH2-]C(=O)C(O)C(=O)OCC(N)=O: C | 341.4
CC(=O)C(O)C(=O)OCC([NH-])=O: N | 342.3
CC(=O)C([O-])C(=O)OCC(N)=O: O | 349.5
CC(=O)C(O)C(=O)O[CH-]C(N)=O: C | 359.2

**CC(=O)C(O)C(=O)OCC=O**

CC(=O)[C-](O)C(=O)OCC=O: C | 334.3
CC(=O)C(O)C(=O)O[CH-]C=O: C | 343.4
[CH2-]C(=O)C(O)C(=O)OCC=O: C | 347.6
CC(=O)C([O-])C(=O)OCC=O: O | 355.4